Computed bond lengths and angles of Oc1ccc2ccc(Br)nc2c1 (isolated molecules, atoms numbered as in the SMILES, hydrogens last):

| bond | length (Å) |
| --- | --- |
| O1-C2 | 1.359 |
| C2:C3 | 1.414 |
| C3:C4 | 1.368 |
| C4:C5 | 1.416 |
| C5:C6 | 1.412 |
| C6:C7 | 1.368 |
| C7:C8 | 1.413 |
| C8-Br9 | 1.897 |
| C8:N10 | 1.297 |
| N10:C11 | 1.367 |
| C11:C12 | 1.411 |
| C12:C2 | 1.372 |
| C11:C5 | 1.415 |
| O1-H13 | 0.960 |
| C3-H14 | 1.080 |
| C4-H15 | 1.082 |
| C6-H16 | 1.082 |
| C7-H17 | 1.078 |
| C12-H18 | 1.082 |

| angle | value (degrees) |
| --- | --- |
| O1-C2-C3 | 115.8 |
| O1-C2-C12 | 123.2 |
| C3-C2-C12 | 121.0 |
| C2-C3-C4 | 119.8 |
| C3-C4-C5 | 120.7 |
| C4-C5-C6 | 123.3 |
| C4-C5-C11 | 118.9 |
| C6-C5-C11 | 117.8 |
| C5-C6-C7 | 119.7 |
| C6-C7-C8 | 117.2 |
| C7-C8-Br9 | 117.2 |
| C7-C8-N10 | 126.0 |
| Br9-C8-N10 | 116.9 |
| C8-N10-C11 | 117.2 |